Computed electron affinities of radicals (isolated molecules, 298.15 K, ±0.6 kcal/mol):

radical: anion | electron affinity (kcal/mol)
[O]c1cccc(C(=O)OCc2ccccc2)c1: O=C(OCc1ccccc1)c1cccc([O-])c1 | 60.3
O=C(OCc1ccccc1)c1cccc([S])c1: O=C(OCc1ccccc1)c1cccc([S-])c1 | 60.8
O=C[CH]OC(=O)c1cccc(-c2ccccc2)c1: O=C[CH-]OC(=O)c1cccc(-c2ccccc2)c1 | 49.6
O=C[CH]OC(=O)c1cccc(C(=O)O)c1: O=C[CH-]OC(=O)c1cccc(C(=O)O)c1 | 52.3
[O]C(=O)c1cccc(C(=O)OCC=O)c1: O=CCOC(=O)c1cccc(C(=O)[O-])c1 | 90.5
O=C[CH]OC(=O)c1cccc(C(F)(F)F)c1: O=C[CH-]OC(=O)c1cccc(C(F)(F)F)c1 | 53.9
O=C[CH]OC(=O)c1cccc(C2CC2)c1: O=C[CH-]OC(=O)c1cccc(C2CC2)c1 | 48.8
O=C[CH]OC(=O)c1cccc(CO)c1: O=C[CH-]OC(=O)c1cccc(CO)c1 | 50.3
[O]Cc1cccc(C(=O)OCC=O)c1: O=CCOC(=O)c1cccc(C[O-])c1 | 57.7